Conformers (computed, isolated molecules, atoms numbered as in the SMILES, hydrogens last, ±0.1 kcal/mol):

**C=CC(=C)C#CC**

conformer,shape,energy above the lowest (kcal/mol)
1,C1-C2-C3-C4 180°,0.00
2,C1-C2-C3-C4 35°,3.12

**Cc1ncccc1C(=O)O**

conformer,shape,energy above the lowest (kcal/mol)
1,C6-C7-C8-O9 -180°; C7-C8-O10-H17 -180°,0.00
2,C6-C7-C8-O9 2°; C7-C8-O10-H17 180°,0.90
3,C6-C7-C8-O9 -141°; C7-C8-O10-H17 9°,5.99
4,C6-C7-C8-O9 -34°; C7-C8-O10-H17 -2°,6.12